Proton affinities (computed, gas phase, 298.15 K, ±0.02 eV)

FCOCF

{"ion_formed": "FC[OH+]CF", "atom": "O", "proton_affinity_ev": 7.248}

NCS(=O)(=O)NCCO

{"ion_formed": "[NH3+]CS(=O)(=O)NCCO", "atom": "N", "proton_affinity_ev": 9.509}
{"ion_formed": "NCS(=O)(=[OH+])NCCO", "atom": "O", "proton_affinity_ev": 9.019}

CC(CC#N)N(C)C

{"ion_formed": "CC(CC#N)[NH+](C)C", "atom": "N", "proton_affinity_ev": 9.755}
{"ion_formed": "CC(CC#[NH+])N(C)C", "atom": "N", "proton_affinity_ev": 8.553}